**Computed geometry of O=C(F)CBr, C2H2BrFO (gas phase, Å, at the energy minimum)**

Rotational constants (GHz): 8.075, 1.615, 1.485

7
C2H2BrFO
O 1.29 0.91 1.06
C 0.67 0.59 0.12
F 0.77 1.25 -1.05
C -0.29 -0.56 0.01
Br -2.09 0.12 -0.19
H -0.08 -1.16 -0.87
H -0.26 -1.15 0.91